# Calculated conformers (isolated molecules, atoms numbered as in the SMILES, hydrogens last, ±0.4 kJ/mol)

## OB(O)c1cccc(/C=C/OC(F)(F)F)c1

conformer: shape, relative energy (kJ/mol)
1: H17-O1-B2-O3 0°; O1-B2-O3-H18 180°; O1-B2-C4-C5 -180°; C7-C8-C9-C10 -168°; C9-C10-O11-C12 -176°, 0.00
2: H17-O1-B2-O3 180°; O1-B2-O3-H18 0°; O1-B2-C4-C5 -1°; C7-C8-C9-C10 -18°; C9-C10-O11-C12 173°, 0.38
3: H17-O1-B2-O3 0°; O1-B2-O3-H18 180°; O1-B2-C4-C5 -2°; C7-C8-C9-C10 -16°; C9-C10-O11-C12 173°, 1.06

## CC[C@H](C)C=O

1: C1-C2-C3-C4 -169°; C2-C3-C5-O6 10°, 0.00
2: C1-C2-C3-C4 -64°; C2-C3-C5-O6 124°, 0.15
3: C1-C2-C3-C4 59°; C2-C3-C5-O6 127°, 0.76
4: C1-C2-C3-C4 -64°; C2-C3-C5-O6 -116°, 3.40
5: C1-C2-C3-C4 60°; C2-C3-C5-O6 -98°, 7.70

## COc1nnc2c(ccn2CN(C)c2ccnnc2)n1

1: C1-O2-C3-N4 1°; C9-N10-C11-N12 -81°; N10-C11-N12-C13 -71°; C11-N12-C14-C15 -152°, 0.00
2: C1-O2-C3-N4 0°; C9-N10-C11-N12 -79°; N10-C11-N12-C13 -69°; C11-N12-C14-C15 -147°, 0.04
3: C1-O2-C3-N4 -180°; C9-N10-C11-N12 -83°; N10-C11-N12-C13 -72°; C11-N12-C14-C15 -153°, 0.43
4: C1-O2-C3-N4 1°; C9-N10-C11-N12 -75°; N10-C11-N12-C13 -67°; C11-N12-C14-C15 27°, 3.08
5: C1-O2-C3-N4 -180°; C9-N10-C11-N12 -79°; N10-C11-N12-C13 -70°; C11-N12-C14-C15 29°, 3.66